Calculated heats of reaction (gas phase, 298.15 K, from a machine-learned potential, ±0.03 eV)

reaction,ΔH (eV),ΔG (eV)
c1noc2c1CCS2 + OO = O=S1CCc2cnoc21 + O,-2.010,-1.958
c1noc2c1CCS2 + ClCl = Clc1noc2c1CCS2 + Cl,-1.157,-1.139
c1noc2c1CCS2 + ClCl = ClC1Cc2cnoc2S1 + Cl,-1.197,-1.174
c1noc2c1CCS2 + O[N+](=O)[O-] = O=[N+]([O-])c1noc2c1CCS2 + O,-0.970,-0.920
c1noc2c1CCS2 + ClCl = ClC1CSc2oncc21 + Cl,-1.272,-1.251